Tautomers, computed (isolated molecules, 298.15 K, ±1.5 kJ/mol):

| tautomer A | tautomer B | ΔH (A to B) (kJ/mol) | ΔG (A to B) (kJ/mol) |
| --- | --- | --- | --- |
| C=CC(N)=CC(=C)C | C=CC(=N)CC(=C)C | 6 | 5 |